Relaxed molecules, computed positions (bohr). Atoms in the order of the SMILES, hydrogens last

atom x y z
C1 -4.779 2.770 1.732
C2 -3.087 2.691 0.208
C3 -1.035 2.556 -1.644
C4 0.016 -0.123 -2.058
C5 -1.940 -1.906 -3.203
O6 -3.800 -2.751 -1.475
C7 1.132 -1.233 0.345
C8 3.492 0.092 1.267
C9 4.458 -0.717 3.819
O10 4.551 1.703 0.031
H11 -6.264 2.879 3.080
H12 -1.720 3.294 -3.443
H13 0.499 3.787 -1.033
H14 1.537 0.080 -3.440
H15 -2.819 -0.997 -4.843
H16 -0.995 -3.611 -3.869
H17 -4.613 -1.291 -0.760
H18 1.632 -3.218 0.043
H19 -0.262 -1.257 1.868
H20 4.579 -2.771 3.929
H21 6.295 0.124 4.175
H22 3.125 -0.109 5.268

Bonds of each atom but hydrogen, with their lengths:
C1: C2 2.279, H11 2.009
C2: C1 2.279, C3 2.767
C3: C2 2.767, C4 2.907, H12 2.062, H13 2.060
C4: C3 2.907, C5 2.884, C7 2.873, H14 2.065
C5: C4 2.884, O6 2.676, H15 2.071, H16 2.060
O6: C5 2.676, H17 1.818
C7: C4 2.873, C8 2.859, H18 2.069, H19 2.065
C8: C7 2.859, C9 2.846, O10 2.290
C9: C8 2.846, H20 2.060, H21 2.051, H22 2.061
O10: C8 2.290

Double bond: C8=O10
Triple bond: C1#C2

C4 [C@H]: H14, C5, C7 anticlockwise seen from C3

SMILES: C#CC[C@H](CO)CC(C)=O

atom x y z
C1 -0.531 -3.321 3.170
O2 -1.042 -0.833 2.357
C3 0.935 0.847 3.047
Si4 0.389 3.942 1.397
C5 0.773 3.586 -2.134
O6 -0.781 1.556 -3.096
C7 0.248 -0.760 -2.971
C8 -1.616 -2.731 -3.777
O9 2.389 -1.159 -2.295
H10 1.176 -4.045 2.258
H11 -2.138 -4.486 2.646
H12 -0.280 -3.387 5.222
H13 0.990 1.089 5.106
H14 2.768 0.077 2.459
H15 2.284 5.800 2.273
H16 -2.173 4.883 1.967
H17 2.740 3.246 -2.636
H18 0.124 5.273 -3.116
H19 -3.170 -2.743 -2.432
H20 -0.700 -4.562 -3.817
H21 -2.381 -2.270 -5.628

Bonds of each atom but hydrogen, with their lengths:
C1: O2 2.667, H10 2.066, H11 2.053, H12 2.068
O2: C1 2.667, C3 2.685
C3: O2 2.685, Si4 3.550, H13 2.074, H14 2.073
Si4: C3 3.550, C5 3.570, H15 2.795, H16 2.788
C5: Si4 3.570, O6 2.732, H17 2.058, H18 2.057
O6: C5 2.732, C7 2.537
C7: O6 2.537, C8 2.830, O9 2.280
C8: C7 2.830, H19 2.055, H20 2.048, H21 2.055
O9: C7 2.280

Double bond: C7=O9

SMILES: COC[SiH2]COC(C)=O